Computed effects of one substituent (isolated molecules, 298.15 K, ±0.02 eV):

**Bond dissociation enthalpy**

substituent      molecule               product                          bond dissociation enthalpy (eV)
phenoxy          C#CCC=C=COc1ccccc1     C#C[CH2] + [CH]=C=COc1ccccc1     2.823
difluoromethyl   C#CCC=C=CC(F)F         C#C[CH2] + [CH]=C=CC(F)F         2.967
4-methoxyphenyl  C#CCC=C=Cc1ccc(OC)cc1  C#C[CH2] + [CH]=C=Cc1ccc(OC)cc1  2.646
methyl           C#CCC=C=CC             C#C[CH2] + [CH]=C=CC             2.901
cyano            C#CCC=C=CC#N           C#C[CH2] + [CH]=C=CC#N           2.821
H                C#CCC=C=C              C#C[CH2] + [CH]=C=C              2.923
formyl           C#CCC=C=CC=O           C#C[CH2] + [CH]=C=CC=O           2.838

substituent      molecule                   product                            bond dissociation enthalpy (eV)
hydroxymethyl    O=Cc1cncc(CO)c1            O=Cc1cn[c]c(CO)c1 + [H]            4.650
benzyl           O=Cc1cncc(Cc2ccccc2)c1     O=Cc1cn[c]c(Cc2ccccc2)c1 + [H]     4.654
isopropyl        CC(C)c1cncc(C=O)c1         CC(C)c1[c]ncc(C=O)c1 + [H]         4.625
mercapto         O=Cc1cncc(S)c1             O=Cc1cn[c]c(S)c1 + [H]             4.653
cyano            N#Cc1cncc(C=O)c1           N#Cc1[c]ncc(C=O)c1 + [H]           4.729
nitro            O=Cc1cncc([N+](=O)[O-])c1  O=Cc1cn[c]c([N+](=O)[O-])c1 + [H]  4.759
ethyl            CCc1cncc(C=O)c1            CCc1[c]ncc(C=O)c1 + [H]            4.643
methylthio       CSc1cncc(C=O)c1            CSc1[c]ncc(C=O)c1 + [H]            4.646
methyl           Cc1cncc(C=O)c1             Cc1[c]ncc(C=O)c1 + [H]             4.641
trifluoromethyl  O=Cc1cncc(C(F)(F)F)c1      O=Cc1cn[c]c(C(F)(F)F)c1 + [H]      4.700
vinyl            C=Cc1cncc(C=O)c1           C=Cc1[c]ncc(C=O)c1 + [H]           4.621
aminomethyl      NCc1cncc(C=O)c1            NCc1[c]ncc(C=O)c1 + [H]            4.644
ethynyl          C#Cc1cncc(C=O)c1           C#Cc1[c]ncc(C=O)c1 + [H]           4.712
bromo            O=Cc1cncc(Br)c1            O=Cc1cn[c]c(Br)c1 + [H]            4.720
tert-butyl       CC(C)(C)c1cncc(C=O)c1      CC(C)(C)c1[c]ncc(C=O)c1 + [H]      4.583
methoxycarbonyl  COC(=O)c1cncc(C=O)c1       COC(=O)c1[c]ncc(C=O)c1 + [H]       4.716
phenyl           O=Cc1cncc(-c2ccccc2)c1     O=Cc1cn[c]c(-c2ccccc2)c1 + [H]     4.641
fluoro           O=Cc1cncc(F)c1             O=Cc1cn[c]c(F)c1 + [H]             4.708
hydroxy          O=Cc1cncc(O)c1             O=Cc1cn[c]c(O)c1 + [H]             4.624
carboxy          O=Cc1cncc(C(=O)O)c1        O=Cc1cn[c]c(C(=O)O)c1 + [H]        4.716

**Deprotonation enthalpy**

substituent      molecule                          product                               deprotonation enthalpy (eV)
trifluoromethyl  CC(=O)NCC(=O)OC(=O)CC(F)(F)F      CC(=O)NCC(=O)OC(=O)[CH-]C(F)(F)F      14.283
4-chlorophenyl   CC(=O)NCC(=O)OC(=O)Cc1ccc(Cl)cc1  CC(=O)NCC(=O)OC(=O)[CH-]c1ccc(Cl)cc1  14.356
H                CC(=O)NCC(=O)OC(C)=O              [CH2-]C(=O)OC(=O)CNC(C)=O             15.139
oxiranyl         CC(=O)NCC(=O)OC(=O)CC1CO1         CC(=O)NCC(=O)OC(=O)[CH-]C1CO1         14.694
cyclopropyl      CC(=O)NCC(=O)OC(=O)CC1CC1         CC(=O)NCC(=O)OC(=O)[CH-]C1CC1         14.919
4-pyridyl        CC(=O)NCC(=O)OC(=O)Cc1ccncc1      CC(=O)NCC(=O)OC(=O)[CH-]c1ccncc1      14.139